Calculated bonds broken and formed (isolated molecules, 298.15 K, bond dissociation enthalpies in kJ/mol, machine-learned potential, ±2 kJ/mol):

N#CC(O)C=CC(=O)O + ammonia (N) -> NC=CC(=O)O + N#CCO: ΔH -15.2 kJ/mol
  broken: C-C in N#CC(O)C=CC(=O)O 369.0, N-H in ammonia (N) 448.6
  formed: C-N in NC=CC(=O)O 470.2, C-H in N#CCO 362.6

Cc1ccc2c(C(C)C)c[nH]c2c1 + ammonia (N) -> Cc1ccc2c(N)c[nH]c2c1 + propane (CCC): ΔH 42.1 kJ/mol
  broken: C-C in Cc1ccc2c(C(C)C)c[nH]c2c1 450.3, N-H in ammonia (N) 448.6
  formed: C-N in Cc1ccc2c(N)c[nH]c2c1 445.0, C-H in propane (CCC) 411.8

cyanocyclopentane (N#CC1CCCC1) + water (O) -> N#CC1CCC(O)C1 + hydrogen ([H][H]): ΔH 74.3 kJ/mol
  broken: C-H in cyanocyclopentane (N#CC1CCCC1) 403.9, O-H in water (O) 496.4
  formed: C-O in N#CC1CCC(O)C1 390.6, H-H in hydrogen ([H][H]) 435.4